A distorted molecule: computed positions (Å), relaxed positions (Å), forces (eV/Å, ±0.009) and work on the way back, half of force times distance (eV); atoms in the order of the SMILES, hydrogens last

C=CCCOC(=O)OCc1cccs1

{"atoms": ["C", "C", "C", "C", "O", "C", "O", "O", "C", "C", "C", "C", "C", "S", "H", "H", "H", "H", "H", "H", "H", "H", "H", "H", "H", "H"],
 "positions": [[0.906, -1.353, -1.174], [1.317, -0.224, -1.635], [2.657, 0.344, -1.304], [2.632, 1.527, -0.374], [1.998, 1.125, 0.889], [0.742, 1.313, 0.994], [0.027, 1.989, 0.225], [0.302, 0.653, 2.044], [-1.164, 0.608, 2.209], [-1.833, -0.287, 1.285], [-2.436, -0.004, 0.129], [-2.918, -1.165, -0.512], [-2.678, -2.286, 0.167], [-1.807, -1.981, 1.626], [-0.132, -1.721, -1.337], [1.546, -2.002, -0.569], [0.681, 0.398, -2.243], [3.152, 0.698, -2.224], [3.285, -0.468, -0.832], [1.963, 2.401, -0.782], [3.61, 1.937, -0.129], [-1.532, 1.669, 2.064], [-1.337, 0.389, 3.27], [-2.507, 1.02, -0.297], [-3.454, -1.162, -1.469], [-2.922, -3.318, -0.055]],
 "relaxed_positions": [[0.884, -1.373, -1.144], [1.322, -0.21, -1.622], [2.675, 0.355, -1.315], [2.598, 1.546, -0.371], [2.016, 1.126, 0.872], [0.703, 1.315, 0.979], [0.013, 1.984, 0.255], [0.283, 0.649, 2.056], [-1.149, 0.654, 2.228], [-1.821, -0.3, 1.3], [-2.441, -0.016, 0.114], [-2.941, -1.175, -0.537], [-2.684, -2.318, 0.168], [-1.841, -1.99, 1.618], [-0.118, -1.726, -1.347], [1.517, -1.995, -0.525], [0.658, 0.406, -2.219], [3.171, 0.69, -2.229], [3.3, -0.414, -0.86], [2.004, 2.355, -0.788], [3.59, 1.909, -0.12], [-1.529, 1.66, 2.061], [-1.29, 0.374, 3.268], [-2.509, 0.987, -0.276], [-3.465, -1.164, -1.479], [-2.949, -3.33, -0.087]],
 "forces": [[-1.771, -3.069, 1.062], [0.921, 2.439, -0.668], [1.22, -0.76, -0.045], [-2.287, 1.999, -0.056], [3.079, -0.183, -0.652], [-3.62, 1.773, -2.103], [1.326, -1.243, 1.598], [-1.067, -0.709, 0.942], [0.458, 2.972, 0.727], [0.806, -0.924, 1.189], [-0.534, 1.444, -1.499], [-1.06, 0.753, -1.824], [0.584, -1.879, 1.2], [-0.373, 0.14, -0.464], [0.933, 0.293, -0.003], [-0.19, 0.292, -0.122], [-0.243, 0.121, -0.047], [0.023, -0.241, 0.262], [-0.505, 0.847, -0.568], [1.328, -1.674, 0.584], [-0.048, -0.33, 0.112], [0.36, -1.202, -0.021], [0.352, -0.29, -0.418], [0.089, -0.941, 0.495], [0.278, 0.056, 0.488], [-0.06, 0.318, -0.171]],
 "work": [[0.066], [0.015], [0.007], [0.058], [0.033], [0.088], [0.018], [0.017], [0.079], [0.02], [0.004], [0.031], [0.029], [0.008], [0.006], [0.001], [0.003], [0.001], [0.027], [0.064], [0.006], [0.006], [0.011], [0.021], [-0.004], [0.002]]}

Sum of the work: 0.614 eV. Energy above the relaxed shape: 0.620 eV